# Calculated conformers (gas phase, atoms numbered as in the SMILES, hydrogens last, ±0.004 eV)

## CS[C@H](Cl)COC(F)(F)F

| conformer | shape | energy above the lowest (eV) |
| --- | --- | --- |
| 1 | C1-S2-C3-Cl4 67°; S2-C3-C5-O6 -59°; C3-C5-O6-C7 170°; C5-O6-C7-F8 59° | 0.000 |
| 2 | C1-S2-C3-Cl4 -64°; S2-C3-C5-O6 -170°; C3-C5-O6-C7 -175°; C5-O6-C7-F8 -179° | 0.000 |
| 3 | C1-S2-C3-Cl4 -67°; S2-C3-C5-O6 -69°; C3-C5-O6-C7 174°; C5-O6-C7-F8 -62° | 0.005 |
| 4 | C1-S2-C3-Cl4 61°; S2-C3-C5-O6 -170°; C3-C5-O6-C7 -172°; C5-O6-C7-F8 -178° | 0.006 |
| 5 | C1-S2-C3-Cl4 -65°; S2-C3-C5-O6 -177°; C3-C5-O6-C7 98°; C5-O6-C7-F8 63° | 0.010 |

## Fc1nc(OCC[C@H]2CS[C@H]3NCSC[C@H]23)no1

| conformer | shape | energy above the lowest (eV) |
| --- | --- | --- |
| 1 | N3-C4-O5-C6 179°; C4-O5-C6-C7 -180°; O5-C6-C7-C8 -72°; C6-C7-C8-C9 67°; S10 on C11 equatorial; C8 on C16 equatorial | 0.000 |
| 2 | N3-C4-O5-C6 180°; C4-O5-C6-C7 -81°; O5-C6-C7-C8 176°; C6-C7-C8-C9 59°; S10 on C11 equatorial; C8 on C16 equatorial | 0.007 |
| 3 | N3-C4-O5-C6 179°; C4-O5-C6-C7 81°; O5-C6-C7-C8 -178°; C6-C7-C8-C9 -68°; S10 on C11 equatorial; C8 on C16 equatorial | 0.017 |
| 4 | N3-C4-O5-C6 180°; C4-O5-C6-C7 -81°; O5-C6-C7-C8 175°; C6-C7-C8-C9 -72°; S10 on C11 equatorial; C8 on C16 equatorial | 0.044 |
| 5 | N3-C4-O5-C6 -3°; C4-O5-C6-C7 -80°; O5-C6-C7-C8 178°; C6-C7-C8-C9 60°; S10 on C11 equatorial; C8 on C16 equatorial | 0.070 |

## Fc1nc(OCC[C@H]2CS[C@@H]3NCSC[C@H]23)no1

| conformer | shape | energy above the lowest (eV) |
| --- | --- | --- |
| 1 | N3-C4-O5-C6 178°; C4-O5-C6-C7 -176°; O5-C6-C7-C8 81°; C6-C7-C8-C9 -174° | 0.000 |
| 2 | N3-C4-O5-C6 -180°; C4-O5-C6-C7 180°; O5-C6-C7-C8 -56°; C6-C7-C8-C9 -175°; S10 on C11 axial; C8 on C16 equatorial | 0.037 |
| 3 | N3-C4-O5-C6 -3°; C4-O5-C6-C7 -103°; O5-C6-C7-C8 66°; C6-C7-C8-C9 72° | 0.071 |
| 4 | N3-C4-O5-C6 -3°; C4-O5-C6-C7 -177°; O5-C6-C7-C8 -178°; C6-C7-C8-C9 80° | 0.102 |
| 5 | N3-C4-O5-C6 1°; C4-O5-C6-C7 177°; O5-C6-C7-C8 -64°; C6-C7-C8-C9 89° | 0.103 |

## Fc1nc(OCC[C@H]2CS[C@@H]3NCSC[C@@H]23)no1

| conformer | shape | energy above the lowest (eV) |
| --- | --- | --- |
| 1 | N3-C4-O5-C6 179°; C4-O5-C6-C7 -177°; O5-C6-C7-C8 65°; C6-C7-C8-C9 74°; S10 on C11 equatorial; C8 on C16 equatorial | 0.000 |
| 2 | N3-C4-O5-C6 -178°; C4-O5-C6-C7 79°; O5-C6-C7-C8 59°; C6-C7-C8-C9 75°; S10 on C11 equatorial; C8 on C16 equatorial | 0.016 |
| 3 | N3-C4-O5-C6 -179°; C4-O5-C6-C7 -81°; O5-C6-C7-C8 171°; C6-C7-C8-C9 67°; S10 on C11 equatorial; C8 on C16 equatorial | 0.051 |
| 4 | N3-C4-O5-C6 19°; C4-O5-C6-C7 71°; O5-C6-C7-C8 59°; C6-C7-C8-C9 77°; S10 on C11 equatorial; C8 on C16 equatorial | 0.073 |
| 5 | N3-C4-O5-C6 -1°; C4-O5-C6-C7 -177°; O5-C6-C7-C8 65°; C6-C7-C8-C9 74°; S10 on C11 equatorial; C8 on C16 equatorial | 0.076 |

## C=C[C@]1(CCO)OCSC[C@H]1Cl

| conformer | shape | energy above the lowest (eV) |
| --- | --- | --- |
| 1 | C1-C2-C3-C4 87°; C2-C3-C4-C5 74°; C3-C4-C5-O6 -58°; C4-C5-O6-H20 -176°; C2 on C3 axial; C4 on C3 equatorial; Cl12 on C11 axial | 0.000 |
| 2 | C1-C2-C3-C4 -101°; C2-C3-C4-C5 -140°; C3-C4-C5-O6 77°; C4-C5-O6-H20 -65°; C2 on C3 axial; C4 on C3 equatorial; Cl12 on C11 axial; hydrogen bond O6-H···O7 2.07 Å | 0.013 |
| 3 | C1-C2-C3-C4 128°; C2-C3-C4-C5 -57°; C3-C4-C5-O6 -69°; C4-C5-O6-H20 52°; hydrogen bond O6-H···O7 2.04 Å | 0.022 |
| 4 | C1-C2-C3-C4 -101°; C2-C3-C4-C5 71°; C3-C4-C5-O6 -177°; C4-C5-O6-H20 62°; C2 on C3 axial; C4 on C3 equatorial; Cl12 on C11 axial | 0.028 |
| 5 | C1-C2-C3-C4 -98°; C2-C3-C4-C5 -59°; C3-C4-C5-O6 70°; C4-C5-O6-H20 57°; C2 on C3 axial; C4 on C3 equatorial; Cl12 on C11 axial | 0.039 |

## C=C[C@]1(CCO)OCSC[C@@H]1Cl

| conformer | shape | energy above the lowest (eV) |
| --- | --- | --- |
| 1 | C1-C2-C3-C4 -109°; C2-C3-C4-C5 -178°; C3-C4-C5-O6 173°; C4-C5-O6-H20 -66°; C2 on C3 axial; C4 on C3 equatorial; Cl12 on C11 equatorial | 0.000 |
| 2 | C1-C2-C3-C4 -109°; C2-C3-C4-C5 -59°; C3-C4-C5-O6 73°; C4-C5-O6-H20 58°; C2 on C3 axial; C4 on C3 equatorial; Cl12 on C11 equatorial | 0.006 |
| 3 | C1-C2-C3-C4 131°; C2-C3-C4-C5 -59°; C3-C4-C5-O6 -70°; C4-C5-O6-H20 55°; hydrogen bond O6-H···O7 2.07 Å | 0.011 |
| 4 | C1-C2-C3-C4 105°; C2-C3-C4-C5 -73°; C3-C4-C5-O6 -78°; C4-C5-O6-H20 54°; hydrogen bond O6-H···O7 2.01 Å | 0.057 |
| 5 | C1-C2-C3-C4 100°; C2-C3-C4-C5 175°; C3-C4-C5-O6 62°; C4-C5-O6-H20 -26°; hydrogen bond O6-H···O7 1.99 Å | 0.119 |